# Bond lengths and angles, calculated (gas phase, atoms numbered as in the SMILES, hydrogens last)

## Cc1ncccc1Nc1cccc(/C(=N\O)P(C)C)c1

bond	length (Å)
C1-C2	1.499
C2:N3	1.331
N3:C4	1.337
C4:C5	1.385
C5:C6	1.389
C6:C7	1.392
C7-N8	1.397
N8-C9	1.397
C9:C10	1.398
C10:C11	1.387
C11:C12	1.390
C12:C13	1.396
C13-C14	1.481
C14=N15	1.283
N15-O16	1.412
C14-P17	1.833
P17-C18	1.838
P17-C19	1.828
C13:C20	1.393
C7:C2	1.410
C20:C9	1.394

angle	value (degrees)
C1-C2-N3	117.2
C1-C2-C7	120.4
N3-C2-C7	122.5
C2-N3-C4	118.7
N3-C4-C5	122.8
C4-C5-C6	119.1
C5-C6-C7	118.6
C6-C7-N8	123.7
C6-C7-C2	118.3
N8-C7-C2	118.0
C7-N8-C9	125.8
N8-C9-C10	119.6
N8-C9-C20	121.1
C10-C9-C20	119.2

## Cc1nccn1C#C[C@@H]1CCC[C@@H]2CC[C@H](C)N[C@@]21S(C)(=O)=O

bond	length (Å)
C1-C2	1.484
C2:N3	1.305
N3:C4	1.383
C4:C5	1.358
C5:N6	1.390
N6-C7	1.351
C7#C8	1.206
C8-C9	1.464
C9-C10	1.532
C10-C11	1.516
C11-C12	1.517
C12-C13	1.534
C13-C14	1.537
C14-C15	1.525
C15-C16	1.519
C16-C17	1.515
C16-N18	1.464
N18-C19	1.430
C19-S20	1.893
S20-C21	1.776
S20=O22	1.439
S20=O23	1.440
N6:C2	1.384
C19-C9	1.552
C19-C13	1.549

angle	value (degrees)
C1-C2-N3	127.2
C1-C2-N6	122.0
N3-C2-N6	110.8
C2-N3-C4	106.1
N3-C4-C5	110.9
C4-C5-N6	105.1
C5-N6-C7	127.3
C5-N6-C2	107.0
C7-N6-C2	125.7
N6-C7-C8	174.7
C7-C8-C9	176.9
C8-C9-C10	109.8
C8-C9-C19	112.3
C10-C9-C19	112.5

## Cc1nccn1[C@@H](C)[C@@]12OC[C@H]1CCCCS2

bond	length (Å)
C1-C2	1.490
C2:N3	1.315
N3:C4	1.376
C4:C5	1.364
C5:N6	1.381
N6-C7	1.459
C7-C8	1.527
C7-C9	1.543
C9-O10	1.445
O10-C11	1.455
C11-C12	1.527
C12-C13	1.508
C13-C14	1.532
C14-C15	1.535
C15-C16	1.537
C16-S17	1.822
N6:C2	1.369
C12-C9	1.543
S17-C9	1.828

angle	value (degrees)
C1-C2-N3	124.2
C1-C2-N6	124.1
N3-C2-N6	111.7
C2-N3-C4	105.4
N3-C4-C5	110.5
C4-C5-N6	105.7
C5-N6-C7	126.9
C5-N6-C2	106.6
C7-N6-C2	126.0
N6-C7-C8	109.0
N6-C7-C9	114.2
C8-C7-C9	110.4
C7-C9-O10	108.8
C7-C9-C12	122.6

## Cc1nccnc1[C@@H](C)[C@@H]1CC[C@@H](F)[C@H](B(O)O)C1

bond	length (Å)
C1-C2	1.500
C2:N3	1.333
N3:C4	1.336
C4:C5	1.383
C5:N6	1.335
N6:C7	1.332
C7-C8	1.510
C8-C9	1.525
C8-C10	1.546
C10-C11	1.528
C11-C12	1.527
C12-C13	1.509
C13-F14	1.413
C13-C15	1.519
C15-B16	1.587
B16-O17	1.363
B16-O18	1.361
C15-C19	1.535
C7:C2	1.412
C19-C10	1.528

angle	value (degrees)
C1-C2-N3	116.6
C1-C2-C7	122.2
N3-C2-C7	121.2
C2-N3-C4	117.2
N3-C4-C5	121.7
C4-C5-N6	121.7
C5-N6-C7	117.3
N6-C7-C8	117.8
N6-C7-C2	120.9
C8-C7-C2	121.2
C7-C8-C9	111.6
C7-C8-C10	109.7
C9-C8-C10	113.8
C8-C10-C11	113.4